## Conformers (calculated, isolated molecules, atoms numbered as in the SMILES, hydrogens last, from a machine-learned potential, ±0.1 kcal/mol)

### C=C[C@H]1CCCCS[C@@H](/C(F)=C/C2CCCCC2)[C@H]1C

conformer	shape	ΔE (kcal/mol)
1	C1-C2-C3-C4 107°; S8-C9-C10-F11 72°; C10-C12-C13-C14 119°; C12 on C13 equatorial	0.00
2	C1-C2-C3-C4 122°; S8-C9-C10-F11 -145°; C10-C12-C13-C14 -117°; C12 on C13 equatorial	0.66
3	C1-C2-C3-C4 127°; S8-C9-C10-F11 -168°; C10-C12-C13-C14 -116°	2.45
4	C1-C2-C3-C4 125°; S8-C9-C10-F11 49°; C10-C12-C13-C14 -120°	3.26
5	C1-C2-C3-C4 6°; S8-C9-C10-F11 -144°; C10-C12-C13-C14 -113°	3.50

### C#CC[C@](N)(C#N)CCCO

conformer	shape	ΔE (kcal/mol)
1	C2-C3-C4-N5 53°; C3-C4-N5-H15 -56°; C3-C4-C8-C9 168°; C4-C8-C9-C10 73°; C8-C9-C10-O11 -80°; hydrogen bond O11-H···N5 1.92 Å	0.00
2	C2-C3-C4-N5 57°; C3-C4-N5-H15 -59°; C3-C4-C8-C9 -85°; C4-C8-C9-C10 58°; C8-C9-C10-O11 -79°; hydrogen bond O11-H···N5 1.97 Å	0.52
3	C2-C3-C4-N5 -58°; C3-C4-N5-H15 -61°; C3-C4-C8-C9 175°; C4-C8-C9-C10 -177°; C8-C9-C10-O11 61°	0.63
4	C2-C3-C4-N5 -58°; C3-C4-N5-H15 56°; C3-C4-C8-C9 174°; C4-C8-C9-C10 176°; C8-C9-C10-O11 60°	0.75
5	C2-C3-C4-N5 -180°; C3-C4-N5-H15 -61°; C3-C4-C8-C9 -178°; C4-C8-C9-C10 -174°; C8-C9-C10-O11 -176°	0.84

### O=C1NC(=O)[C@H](S)N1

conformer	shape	ΔE (kcal/mol)
1	C4-C6-S7-H11 -53°	0.00
2	C4-C6-S7-H11 60°	0.20
3	C4-C6-S7-H11 170°	1.23

### O=C(Nc1ccccc1)Nc1ccc2nncnc2c1

conformer	shape	ΔE (kcal/mol)
1	O1-C2-N3-C4 -177°; C2-N3-C4-C5 124°; O1-C2-N10-C11 -2°; C2-N10-C11-C12 -15°	0.00
2	O1-C2-N3-C4 178°; C2-N3-C4-C5 58°; O1-C2-N10-C11 3°; C2-N10-C11-C12 -174°	0.08
3	O1-C2-N3-C4 1°; C2-N3-C4-C5 -179°; O1-C2-N10-C11 1°; C2-N10-C11-C12 2°	0.95
4	O1-C2-N3-C4 0°; C2-N3-C4-C5 0°; O1-C2-N10-C11 0°; C2-N10-C11-C12 180°	0.99
5	O1-C2-N3-C4 4°; C2-N3-C4-C5 8°; O1-C2-N10-C11 -165°; C2-N10-C11-C12 -157°	1.25

### CC(=O)N[C@H]1CC[C@H]2CCN[C@H]2[C@@H]1C(=O)Cc1c(S)coc1F

conformer	shape	ΔE (kcal/mol)
1	C1-C2-N4-C5 -178°; C2-N4-C5-C6 -59°; C12-C13-C14-O15 -77°; C13-C14-C16-C17 79°; C14-C16-C17-C18 -99°	0.00
2	C1-C2-N4-C5 -11°; C2-N4-C5-C6 126°; C12-C13-C14-O15 -74°; C13-C14-C16-C17 155°; C14-C16-C17-C18 -90°; N4 on C5 equatorial; C9 on C8 axial; N11 on C12 equatorial; C14 on C13 equatorial	0.58
3	C1-C2-N4-C5 176°; C2-N4-C5-C6 82°; C12-C13-C14-O15 135°; C13-C14-C16-C17 -159°; C14-C16-C17-C18 -73°; N4 on C5 equatorial; C9 on C8 axial; N11 on C12 equatorial; C14 on C13 equatorial	0.93
4	C1-C2-N4-C5 -180°; C2-N4-C5-C6 -60°; C12-C13-C14-O15 -79°; C13-C14-C16-C17 53°; C14-C16-C17-C18 -102°	2.68
5	C1-C2-N4-C5 177°; C2-N4-C5-C6 -62°; C12-C13-C14-O15 85°; C13-C14-C16-C17 95°; C14-C16-C17-C18 76°; N4 on C5 equatorial; C9 on C8 axial; N11 on C12 equatorial; C14 on C13 equatorial	4.30

### CC(=O)N[C@H]1CC[C@H]2CCN[C@@H]2[C@H]1C(=O)Cc1c(S)coc1F

conformer	shape	ΔE (kcal/mol)
1	C1-C2-N4-C5 172°; C2-N4-C5-C6 85°; C12-C13-C14-O15 45°; C13-C14-C16-C17 -61°; C14-C16-C17-C18 102°; N4 on C5 axial; C9 on C8 equatorial; N11 on C12 equatorial; C14 on C13 equatorial; hydrogen bond N4-H···O15 2.16 Å	0.00
2	C1-C2-N4-C5 174°; C2-N4-C5-C6 158°; C12-C13-C14-O15 101°; C13-C14-C16-C17 -52°; C14-C16-C17-C18 123°	0.86
3	C1-C2-N4-C5 171°; C2-N4-C5-C6 76°; C12-C13-C14-O15 60°; C13-C14-C16-C17 -175°; C14-C16-C17-C18 -72°; N4 on C5 axial; C9 on C8 equatorial; N11 on C12 equatorial; C14 on C13 equatorial; hydrogen bond N4-H···O15 2.04 Å	1.36
4	C1-C2-N4-C5 171°; C2-N4-C5-C6 77°; C12-C13-C14-O15 48°; C13-C14-C16-C17 -178°; C14-C16-C17-C18 -77°; N4 on C5 axial; C9 on C8 equatorial; N11 on C12 equatorial; C14 on C13 equatorial; hydrogen bond N4-H···O15 2.11 Å	1.37